Isomers, computed (isolated molecules, 298.15 K, ±1.4 kJ/mol):

**C13H16O**

{"isomer": "c1ccc2c(c1)CC[C@@H]1CCCO[C@H]21", "relative_enthalpy_kj_per_mol": 3}
{"isomer": "c1ccc2c(c1)CC[C@@H]1CCCO[C@@H]21", "relative_enthalpy_kj_per_mol": 0}

**C3H5N5OS**

{"isomer": "NC(=O)N(N)c1cnns1", "relative_enthalpy_kj_per_mol": 49}
{"isomer": "CSc1nnn(C(N)=O)n1", "relative_enthalpy_kj_per_mol": 27}
{"isomer": "NCNC(=O)c1nnsn1", "relative_enthalpy_kj_per_mol": 0}

**C17H25FN4O2**

{"isomer": "F[C@@]12NCNC[C@@H]1CC[C@@H]1CN(COc3ccccc3)CO[C@@H]1N2", "relative_enthalpy_kj_per_mol": 16}
{"isomer": "F[C@@]12NCNC[C@@H]1CC[C@H]1CN(COc3ccccc3)CO[C@H]1N2", "relative_enthalpy_kj_per_mol": 13}
{"isomer": "F[C@@]12NCNC[C@H]1CC[C@@H]1CN(COc3ccccc3)CO[C@@H]1N2", "relative_enthalpy_kj_per_mol": 2}
{"isomer": "F[C@@]12NCNC[C@@H]1CC[C@@H]1CN(COc3ccccc3)CO[C@H]1N2", "relative_enthalpy_kj_per_mol": 0}